Calculated tautomeric equilibria (gas phase, 298.15 K, ±2 kJ/mol)

tautomer A: tautomer B; ΔH (A to B) (kJ/mol); ΔG (A to B) (kJ/mol)
- CN(CC(=N)O)C(O)=CC1CC1: CN(CC(N)=O)C(=O)CC1CC1; -142.6; -144.1
- CN(CC(=N)O)C(=O)CC1CC1: CN(CC(N)=O)C(=O)CC1CC1; -49.8; -50.4
- CN(CC(N)=O)C(O)=CC1CC1: CN(CC(N)=O)C(=O)CC1CC1; -91.7; -91.2
- CN(C=C(N)O)C(=O)CC1CC1: CN(CC(N)=O)C(=O)CC1CC1; -89.2; -90.5
- CN(C=C(N)O)C(=O)CC=O: CN(CC(N)=O)C(=O)CC=O; -87.8; -89.7
- CN(C=C(N)O)C(=O)C=CO: CN(CC(N)=O)C(=O)CC=O; -78.5; -80.7
- CN(C=C(N)O)C(O)=CC=O: CN(CC(N)=O)C(=O)CC=O; -102.1; -104.8
- CN(CC(=N)O)C(=O)C=CO: CN(CC(N)=O)C(=O)CC=O; -39.0; -42.6
- CN(CC(=N)O)C(=O)CCN: CN(CC(N)=O)C(=O)CCN; -56.7; -57.2
- CN(C=C(N)O)C(=O)CCN: CN(CC(N)=O)C(=O)CCN; -95.6; -95.6
- CN(C=C(N)O)C(O)=CCN: CN(CC(N)=O)C(=O)CCN; -182.1; -183.1
- CN(CC(N)=O)C(O)=CCN: CN(CC(N)=O)C(=O)CCN; -82.5; -84.9
- CN(CC(N)=O)C(O)=CCl: CN(CC(N)=O)C(=O)CCl; -86.3; -86.8
- CN(CC(=N)O)C(=O)CCl: CN(CC(N)=O)C(=O)CCl; -48.5; -50.8
- CN(C=C(N)O)C(=O)CCl: CN(CC(N)=O)C(=O)CCl; -88.0; -89.7
- CN(C=C(N)O)C(O)=CCl: CN(CC(N)=O)C(=O)CCl; -179.3; -178.6